**Computed reaction thermochemistry (isolated molecules, 298.15 K, ±0.03 eV)**

reaction: type | reaction enthalpy (eV) | Gibbs energy of reaction (eV) | log10 K
C#CCNC(=O)c1cccc(S)c1 + methane, C ⇌ propyne, C#CC + CNC(=O)c1cccc(S)c1: exchange of groups with methane | 0.045 | -0.025 | 0.4
C#CCNC(=O)c1cccc(S)c1 + chlorine, ClCl ⇌ C#CCNC(=O)c1cccc(S)c1Cl + hydrogen chloride, Cl: chlorination of the aromatic ring | -1.113 | -1.094 | 18.5
CCNC(=O)OCCN + water, O ⇌ ethylamine, CCN + NCCOC(=O)O: hydrolysis of the C(=O)-N bond | 0.371 | 0.323 | -5.5
CCNC(=O)OCCN + methane, C ⇌ ethane, CC + CNC(=O)OCCN: exchange of groups with methane | 0.202 | 0.138 | -2.3
CC(CCCO)c1ccccc1 + nitric acid, O[N+](=O)[O-] ⇌ CC(CCCO)c1ccccc1[N+](=O)[O-] + water, O: nitration of the aromatic ring with nitric acid | -1.241 | -1.135 | 19.2
CC(CCCO)c1ccccc1 + nitric acid, O[N+](=O)[O-] ⇌ CC(CCCO)c1ccc([N+](=O)[O-])cc1 + water, O: nitration of the aromatic ring with nitric acid | -1.355 | -1.291 | 21.8
N#CC(Cc1ccco1)=NO + chlorine, ClCl ⇌ N#CC(=NO)C(Cl)c1ccco1 + hydrogen chloride, Cl: chlorination of a saturated carbon | -1.066 | -1.036 | 17.5
N#CC(Cc1ccco1)=NO + water, O ⇌ NC(=O)C(Cc1ccco1)=NO: addition of water to the C≡N bond | -1.006 | -0.506 | 8.6
C#CCC(=O)N(C)CC(F)(F)F + methane, C ⇌ propyne, C#CC + CC(=O)N(C)CC(F)(F)F: exchange of groups with methane | -0.006 | -0.065 | 1.1
C#CCC(=O)N(C)CC(F)(F)F + chlorine, ClCl ⇌ C#CCC(=O)N(C)C(Cl)C(F)(F)F + hydrogen chloride, Cl: chlorination of a saturated carbon | -1.111 | -1.058 | 17.9
O=Cc1nccc(C2CC2)n1 + hydrogen cyanide, C#N ⇌ N#CC(O)c1nccc(C2CC2)n1: addition of hydrogen cyanide to the carbonyl group | -0.713 | -0.217 | 3.7
O=Cc1nccc(C2CC2)n1 + methanol, CO ⇌ COC(O)c1nccc(C2CC2)n1: addition of methanol to the carbonyl group | -0.608 | -0.043 | 0.7
CN(C)C1CCCC(C(=O)O)C1 + chlorine, ClCl ⇌ CN(C)C1CC(C(=O)O)CCC1Cl + hydrogen chloride, Cl: chlorination of a saturated carbon | -1.294 | -1.264 | 21.4
CN(C)C1CCCC(C(=O)O)C1 ⇌ dimethylaminocyclohexane, CN(C)C1CCCCC1 + carbon dioxide, O=C=O: loss of carbon dioxide | -0.207 | -0.679 | 11.5
COC(=O)CC(=O)Nc1cccc(C(C)(C)C)c1 + chlorine, ClCl ⇌ COC(=O)C(Cl)C(=O)Nc1cccc(C(C)(C)C)c1 + hydrogen chloride, Cl: chlorination of a saturated carbon | -0.969 | -0.932 | 15.8
COC(=O)CC(=O)Nc1cccc(C(C)(C)C)c1 + nitric acid, O[N+](=O)[O-] ⇌ COC(=O)CC(=O)Nc1cc(C(C)(C)C)ccc1[N+](=O)[O-] + water, O: nitration of the aromatic ring with nitric acid | -1.262 | -1.176 | 19.9